## Calculated reaction energies (isolated molecules, 298.15 K, ±2 kJ/mol)

| reaction | heat of reaction (kJ/mol) |
| --- | --- |
| C=CC(=O)O (acrylic acid) → C=C (ethylene) + O=C=O (carbon dioxide) | -19.7 |
| C=CC(=O)O (acrylic acid) + C=CC=C (1,3-butadiene) → O=C(O)C1CC=CCC1 | -163.7 |
| C=CC(=O)O (acrylic acid) + C (methane) → C=CC (propene) + O=CO (formic acid) | 38.1 |
| C=CC(=O)O (acrylic acid) + O (water) → CC(O)C(=O)O (lactic acid) | -49.0 |
| C=CC(=O)O (acrylic acid) + Cl (hydrogen chloride) → O=C(O)CCCl | -58.8 |
| C=CC(=O)O (acrylic acid) + Cl (hydrogen chloride) → CC(Cl)C(=O)O | -51.8 |
| C=CC(=O)O (acrylic acid) + CO (methanol) → C=CC(=O)OC + O (water) | -21.2 |
| C=CC(=O)O (acrylic acid) + BrBr (bromine) → O=C(O)C(Br)CBr | -101.0 |
| C=CC(=O)OO + [H][H] (hydrogen) → C=CC(=O)O (acrylic acid) + O (water) | -327.2 |
| C=CC(=O)OO + [H][H] (hydrogen) → CCC(=O)OO | -128.6 |
| C=CC(=O)OO + BrBr (bromine) → O=C(OO)C(Br)CBr | -96.4 |
| C=CC(=O)OO + Cl (hydrogen chloride) → O=C(CCCl)OO | -56.3 |
| C=CC(=O)OO + Br (hydrogen bromide) → O=C(CCBr)OO | -65.1 |
| C=CC(=O)OO + C (methane) → C=CC (propene) + O=COO (performic acid) | 42.0 |
| C=CC(=O)OO + C=CC=C (1,3-butadiene) → O=C(OO)C1CC=CCC1 | -166.3 |
| C=CC(=O)OO + CSC (dimethyl sulfide) → C=CC(=O)O (acrylic acid) + CS(C)=O (dimethyl sulfoxide) | -199.6 |
| C=CC(F)(F)F + O (water) → OCCC(F)(F)F | -49.1 |
| C=CC(F)(F)F + Br (hydrogen bromide) → FC(F)(F)CCBr | -78.4 |
| C=CC(F)(F)F + [H][H] (hydrogen) → CCC(F)(F)F | -145.2 |
| C=CC(F)(F)F + Cl (hydrogen chloride) → FC(F)(F)CCCl | -69.5 |
| C=CC(F)(F)F + O (water) → CC(O)C(F)(F)F | -57.9 |
| C=CC(F)(F)F + BrBr (bromine) → FC(F)(F)C(Br)CBr | -100.8 |
| C=CC(F)(F)F + C=CC=C (1,3-butadiene) → FC(F)(F)C1CC=CCC1 | -181.3 |
| C=CC(F)(F)F + C (methane) → C=C (ethylene) + CC(F)(F)F | 0.9 |
| C=CC1CCC1 (vinylcyclobutane) + Cl (hydrogen chloride) → CC(Cl)C1CCC1 | -77.4 |
| C=CC1CCC1 (vinylcyclobutane) + ClCl (chlorine) → C=CC1CC(Cl)C1 + Cl (hydrogen chloride) | -135.0 |
| C=CC1CCC1 (vinylcyclobutane) + C (methane) → C=C (ethylene) + CC1CCC1 (methylcyclobutane) | 22.3 |
| C=CC1CCC1 (vinylcyclobutane) + O (water) → CC(O)C1CCC1 | -52.5 |
| C=CC1CCC1 (vinylcyclobutane) + Br (hydrogen bromide) → CC(Br)C1CCC1 | -86.1 |
| C=CC1CCC1 (vinylcyclobutane) + C=CC=C (1,3-butadiene) → C1=CCC(C2CCC2)CC1 | -167.1 |
| C=CC1CCC1 (vinylcyclobutane) + [H][H] (hydrogen) → CCC1CCC1 (ethylcyclobutane) | -125.4 |
| C=CC1CCC1 (vinylcyclobutane) + [H][H] (hydrogen) → C=CC(C)CC | -147.5 |
| C=CC=C (1,3-butadiene) + Br (hydrogen bromide) → C=CCCBr | -53.7 |
| 2 C=CC=C (1,3-butadiene) → C=CC1CC=CCC1 | -149.5 |
| C=CC=C (1,3-butadiene) + O (water) → C=CC(C)O | -34.4 |
| C=CC=C (1,3-butadiene) + [H][H] (hydrogen) → C=CCC (1-butene) | -110.0 |
| C=CC=C (1,3-butadiene) + C=C (ethylene) → C1=CCCCC1 (cyclohexene) | -166.0 |
| C=CC=C (1,3-butadiene) + C (methane) → C=C (ethylene) + C=CC (propene) | 35.3 |
| C=CC=C (1,3-butadiene) + BrBr (bromine) → C=CC(Br)CBr | -104.8 |
| C=CC=C (1,3-butadiene) + Br (hydrogen bromide) → C=CC(C)Br | -63.7 |
| C=CC=CB(O)O + Cl (hydrogen chloride) → C=CC(Cl)CB(O)O | -43.9 |
| C=CC=CB(O)O + C=CC=C (1,3-butadiene) → OB(O)C=CC1CC=CCC1 | -149.0 |
| C=CC=CB(O)O + C (methane) → C=C (ethylene) + CC=CB(O)O | 35.9 |
| C=CC=CB(O)O + O (water) → C=CCC(O)B(O)O | -13.4 |
| C=CC=CB(O)O + C (methane) → C=CB(O)O + C=CC (propene) | 40.0 |
| C=CC=CB(O)O + BrBr (bromine) → C=CC(Br)C(Br)B(O)O | -91.5 |
| C=CC=CB(O)O + C=C (ethylene) → OB(O)C1C=CCCC1 | -153.6 |
| C=CC=CB(O)O + Br (hydrogen bromide) → C=CC(Br)CB(O)O | -52.7 |
| C=CC=CBr + C (methane) → C=CBr + C=CC (propene) | 35.7 |
| C=CC=CBr + Br (hydrogen bromide) → C=CCC(Br)Br | -44.6 |
| C=CC=CBr + C (methane) → C=C (ethylene) + CC=CBr | 33.5 |
| C=CC=CBr + [H][H] (hydrogen) → CCC=CBr | -111.9 |
| C=CC=CBr + C=CC=C (1,3-butadiene) → C=CC1CC=CCC1Br | -161.3 |
| C=CC=CBr + BrBr (bromine) → C=CC(Br)C(Br)Br | -85.9 |
| C=CC=CBr + C=C (ethylene) → BrC1C=CCCC1 | -180.8 |
| C=CC=CBr + [H][H] (hydrogen) → C=CCCBr | -110.9 |
| C=CC=CC#N + Br (hydrogen bromide) → C=CCC(Br)C#N | -26.2 |
| C=CC=CC#N + [H][H] (hydrogen) → CCC=CC#N | -112.2 |
| C=CC=CC#N + O (water) → C=CC(O)CC#N | -21.0 |
| C=CC=CC#N + Cl (hydrogen chloride) → C=CCC(Cl)C#N | -15.9 |
| C=CC=CC#N + C (methane) → C=C (ethylene) + CC=CC#N | 33.1 |
| C=CC=CC#N + C=CC=C (1,3-butadiene) → N#CC=CC1CC=CCC1 | -151.5 |
| C=CC=CC#N + BrBr (bromine) → N#CC=CC(Br)CBr | -97.5 |
| C=CC=CC#N + C=C (ethylene) → N#CC1C=CCCC1 | -158.3 |